Calculated conformers (gas phase, atoms numbered as in the SMILES, hydrogens last, from a machine-learned potential, ±0.4 kJ/mol)

C=C[C@@H]([SiH3])OC/C=C\CO

| conformer | shape | ΔE (kJ/mol) |
| --- | --- | --- |
| 1 | C1-C2-C3-Si4 108°; C2-C3-O5-C6 65°; C3-O5-C6-C7 64°; O5-C6-C7-C8 53°; C7-C8-C9-O10 14°; hydrogen bond O10-H···O5 1.87 Å | 0.00 |
| 2 | C1-C2-C3-Si4 -109°; C2-C3-O5-C6 153°; C3-O5-C6-C7 -66°; O5-C6-C7-C8 -54°; C7-C8-C9-O10 107° | 5.49 |
| 3 | C1-C2-C3-Si4 -104°; C2-C3-O5-C6 79°; C3-O5-C6-C7 -165°; O5-C6-C7-C8 -25°; C7-C8-C9-O10 -42°; hydrogen bond O10-H···O5 1.87 Å | 5.92 |
| 4 | C1-C2-C3-Si4 -110°; C2-C3-O5-C6 163°; C3-O5-C6-C7 -177°; O5-C6-C7-C8 66°; C7-C8-C9-O10 1°; hydrogen bond O10-H···O5 1.95 Å | 6.76 |
| 5 | C1-C2-C3-Si4 106°; C2-C3-O5-C6 159°; C3-O5-C6-C7 -179°; O5-C6-C7-C8 66°; C7-C8-C9-O10 1°; hydrogen bond O10-H···O5 1.93 Å | 9.77 |

O=C[C@@H]1CC[C@H]1Cl

| conformer | shape | ΔE (kJ/mol) |
| --- | --- | --- |
| 1 | O1-C2-C3-C4 -3° | 0.00 |
| 2 | O1-C2-C3-C4 49° | 1.47 |
| 3 | O1-C2-C3-C4 98° | 4.90 |

14
O=C[C@@H]1CC[C@H]1Cl conformer 1, 0.00 kJ/mol
O -0.67 2.58 -0.35
C -1.22 1.51 -0.35
C -0.62 0.27 0.25
C 0.80 0.32 0.85
C 1.08 -1.05 0.20
C -0.08 -0.77 -0.76
Cl -1.15 -2.12 -1.21
H -2.20 1.37 -0.83
H -1.33 -0.21 0.91
H 1.38 1.13 0.40
H 0.87 0.39 1.93
H 0.82 -1.87 0.87
H 2.06 -1.23 -0.24
H 0.25 -0.31 -1.68

14
O=C[C@@H]1CC[C@H]1Cl conformer 2, 1.47 kJ/mol
O -1.16 -2.22 0.39
C -1.45 -1.10 0.74
C -0.63 0.10 0.35
C -0.25 0.26 -1.14
C 1.16 0.72 -0.69
C 0.88 0.01 0.63
Cl 1.48 0.74 2.13
H -2.34 -0.92 1.37
H -1.04 1.02 0.76
H -0.22 -0.72 -1.62
H -0.84 0.95 -1.73
H 1.19 1.80 -0.55
H 2.02 0.40 -1.26
H 1.20 -1.03 0.62

14
O=C[C@@H]1CC[C@H]1Cl conformer 3, 4.90 kJ/mol
O 1.69 0.51 -1.66
C 1.69 -0.13 -0.64
C 0.69 0.02 0.46
C -0.42 -1.06 0.34
C -1.30 -0.00 -0.37
C -0.37 1.09 0.18
Cl -0.99 1.82 1.68
H 2.44 -0.92 -0.48
H 1.20 0.07 1.42
H -0.17 -1.96 -0.23
H -0.81 -1.34 1.31
H -1.21 -0.06 -1.45
H -2.35 0.06 -0.08
H -0.09 1.90 -0.49